Computed positions (Å), relaxed molecules. Atoms in the order of the SMILES, hydrogens last

# C[S@](=O)C(=O)CC(=O)C(F)(F)F

| atom | x (Å) | y (Å) | z (Å) |
| --- | --- | --- | --- |
| C1 | 1.666 | 0.342 | -1.996 |
| S2 | 1.422 | -0.985 | -0.805 |
| O3 | 0.013 | -1.458 | -0.890 |
| C4 | 1.443 | 0.139 | 0.675 |
| O5 | 2.404 | 0.790 | 0.954 |
| C6 | 0.144 | 0.043 | 1.442 |
| C7 | -0.998 | 0.401 | 0.515 |
| O8 | -0.949 | 1.343 | -0.231 |
| C9 | -2.318 | -0.380 | 0.668 |
| F10 | -3.018 | -0.372 | -0.448 |
| F11 | -3.036 | 0.233 | 1.625 |
| F12 | -2.131 | -1.636 | 1.058 |
| H13 | 0.811 | 1.013 | -1.956 |
| H14 | 2.590 | 0.854 | -1.733 |
| H15 | 1.753 | -0.127 | -2.972 |
| H16 | 0.180 | 0.762 | 2.259 |
| H17 | 0.026 | -0.966 | 1.835 |

Bonds of each atom but hydrogen, with their lengths:
C1: S2 1.800, H13 1.088, H14 1.089, H15 1.086
S2: C1 1.800, O3 1.489, C4 1.859
O3: S2 1.489
C4: S2 1.859, O5 1.194, C6 1.512
O5: C4 1.194
C6: C4 1.512, C7 1.514, H16 1.089, H17 1.089
C7: C6 1.514, O8 1.203, C9 1.541
O8: C7 1.203
C9: C7 1.541, F10 1.317, F11 1.344, F12 1.328
F10: C9 1.317
F11: C9 1.344
F12: C9 1.328

Angles: C1–S2–O3 109°, C1–S2–C4 95°, O3–S2–C4 104°, S2–C4–O5 122°, S2–C4–C6 111°, O5–C4–C6 127°, C4–C6–C7 109°, C6–C7–O8 122°, C6–C7–C9 118°, O8–C7–C9 120°, C7–C9–F10 112°, C7–C9–F11 107°, C7–C9–F12 113°, F10–C9–F11 108°, F10–C9–F12 109°, F11–C9–F12 107°

# O[C@H]([SiH3])/C=C\c1ccccc1

| atom | x (Å) | y (Å) | z (Å) |
| --- | --- | --- | --- |
| O1 | -0.116 | 0.648 | 3.297 |
| C2 | 0.362 | 0.091 | 2.062 |
| Si3 | 1.668 | -1.179 | 2.576 |
| C4 | 0.945 | 1.164 | 1.202 |
| C5 | 0.735 | 1.385 | -0.106 |
| C6 | -0.089 | 0.590 | -1.028 |
| C7 | -0.132 | -0.807 | -0.997 |
| C8 | -0.936 | -1.512 | -1.887 |
| C9 | -1.705 | -0.835 | -2.825 |
| C10 | -1.654 | 0.555 | -2.881 |
| C11 | -0.846 | 1.257 | -1.998 |
| H12 | -0.750 | 1.337 | 3.080 |
| H13 | -0.452 | -0.419 | 1.536 |
| H14 | 2.157 | -1.879 | 1.370 |
| H15 | 1.079 | -2.159 | 3.507 |
| H16 | 2.790 | -0.475 | 3.223 |
| H17 | 1.579 | 1.863 | 1.740 |
| H18 | 1.194 | 2.268 | -0.537 |
| H19 | 0.494 | -1.346 | -0.301 |
| H20 | -0.951 | -2.593 | -1.853 |
| H21 | -2.328 | -1.383 | -3.517 |
| H22 | -2.241 | 1.091 | -3.614 |
| H23 | -0.802 | 2.338 | -2.048 |

Bonds of each atom but hydrogen, with their lengths:
O1: C2 1.437, H12 0.961
C2: O1 1.437, Si3 1.893, C4 1.494, H13 1.095
Si3: C2 1.893, H14 1.478, H15 1.474, H16 1.474
C4: C2 1.494, C5 1.343, H17 1.086
C5: C4 1.343, C6 1.470, H18 1.084
C6: C5 1.470, C7 1.398, C11 1.400
C7: C6 1.398, C8 1.391, H19 1.080
C8: C7 1.391, C9 1.389, H20 1.082
C9: C8 1.389, C10 1.392, H21 1.080
C10: C9 1.392, C11 1.388, H22 1.081
C11: C6 1.400, C10 1.388, H23 1.083

Angles: O1–C2–Si3 105°, O1–C2–C4 110°, Si3–C2–C4 112°, C2–C4–C5 128°, C4–C5–C6 128°, C5–C6–C7 123°, C5–C6–C11 119°, C7–C6–C11 118°, C6–C7–C8 121°, C7–C8–C9 120°, C8–C9–C10 120°, C9–C10–C11 120°, C6–C11–C10 121°